# Computed dissociation curves (gas phase, molecules kept rigid in the shapes that they have in contact, zero with the same shapes far apart, ±0.1 kcal/mol)

## FCC=S and acetamide, CC(N)=O, C···O

distance (Å): energy (kcal/mol)
2.70: -3.1
2.90: -6.4
3.10: -7.2
3.30: -6.8
3.50: -6.0
3.80: -4.6
4.10: -3.5
4.60: -2.2
5.10: -1.5
6.10: -0.7
7.10: -0.4
9.10: -0.2

## FC/C=C/S and ethylene, C=C, S···C

3.79: -1.5
3.99: -2.5
4.19: -2.7
4.39: -2.5
4.59: -2.3
4.89: -1.8
5.19: -1.3
5.69: -0.8
6.19: -0.5
7.19: -0.2
8.19: -0.1
10.19: 0.0

## F[C@@H](S)CBr and hydrogen cyanide, C#N, S···N

3.34: -3.1
3.54: -4.5
3.74: -4.9
3.94: -4.7
4.14: -4.3
4.44: -3.5
4.74: -2.8
5.24: -1.9
5.74: -1.3
6.74: -0.7
7.74: -0.4
9.74: -0.2

## O=C(O)[C@@H](O)Cl and aniline, Nc1ccccc1, H···N

1.33: -4.6
1.53: -12.4
1.73: -14.1
1.93: -13.2
2.13: -11.4
2.43: -8.6
2.73: -6.3
3.23: -3.8
3.73: -2.3
4.73: -1.0
5.73: -0.5
7.73: -0.2

## CC[C@@H](O)Cl and methanol, CO, Cl···H

2.11: -5.1
2.31: -9.0
2.51: -9.9
2.71: -9.3
2.91: -8.2
3.21: -6.2
3.51: -4.5
4.01: -2.5
4.51: -1.5
5.51: -0.6
6.51: -0.3
8.51: -0.1

## NC/C=C/Br and bromomethane, CBr, C···Br

3.38: -2.3
3.58: -4.0
3.78: -4.4
3.98: -4.2
4.18: -3.7
4.48: -2.9
4.78: -2.3
5.28: -1.5
5.78: -1.0
6.78: -0.5
7.78: -0.3
9.78: -0.1